Geometry, calculated (isolated molecules, Å, at the energy minimum)

20
C9H8N2O
H 1.34 -0.02 -2.42
H -1.43 -0.10 2.83
H 0.93 -0.34 1.83
C -0.65 0.16 -1.69
C 2.78 -0.42 -0.18
N -3.65 0.37 0.48
C -2.88 0.35 -0.57
C 1.29 -0.20 -0.27
H -1.09 0.30 -2.67
H 3.28 0.24 -0.89
C -1.80 0.03 1.82
C 0.49 -0.19 0.85
C 0.70 -0.02 -1.54
H -3.39 0.49 -1.52
H 3.01 -1.44 -0.46
C -1.47 0.17 -0.54
C -0.90 -0.00 0.72
N -3.09 0.20 1.72
O 3.30 -0.25 1.13
H 3.22 0.67 1.37
SMILES: OCc1ccc2cnncc2c1

19
C8H7N3O
H -0.08 1.21 -1.93
C -0.41 1.32 0.19
C 0.16 -0.66 1.48
C -0.33 0.66 1.42
N -1.28 3.22 1.16
C -0.00 0.67 -1.00
H 2.01 -1.50 -2.13
H 0.22 -1.17 2.43
H -0.76 1.02 3.52
N -1.23 2.65 2.40
H 0.72 -0.73 -3.05
C 0.93 -1.34 -2.17
C 0.55 -1.28 0.32
H -0.58 -2.53 -2.37
C 0.48 -0.61 -0.93
H 0.92 -2.30 0.34
N -0.89 2.60 0.10
C -0.78 1.42 2.52
O 0.37 -2.63 -2.28
SMILES: OCc1ccc2cnnnc2c1